Calculated bond dissociation enthalpy by substituent (isolated molecules, 298.15 K, machine-learned potential, ±0.5 kcal/mol)

substituent	molecule	product	bond dissociation enthalpy (kcal/mol)
tert-butyl	CC(C)(C)CC(N)CC(F)(F)F	CC(C)(C)C[CH]CC(F)(F)F + [NH2]	83.3
bromo	NC(CBr)CC(F)(F)F	[NH2] + FC(F)(F)C[CH]CBr	83.9
methylsulfonyl	CS(=O)(=O)CC(N)CC(F)(F)F	CS(=O)(=O)C[CH]CC(F)(F)F + [NH2]	84.2
methylthio	CSCC(N)CC(F)(F)F	CSC[CH]CC(F)(F)F + [NH2]	85.0
isopropyl	CC(C)CC(N)CC(F)(F)F	CC(C)C[CH]CC(F)(F)F + [NH2]	85.5
ethyl	CCCC(N)CC(F)(F)F	CCC[CH]CC(F)(F)F + [NH2]	85.5
benzyl	NC(CCc1ccccc1)CC(F)(F)F	[NH2] + FC(F)(F)C[CH]CCc1ccccc1	85.6
trifluoromethyl	NC(CC(F)(F)F)CC(F)(F)F	[NH2] + FC(F)(F)C[CH]CC(F)(F)F	85.8
aminomethyl	NCCC(N)CC(F)(F)F	NCC[CH]CC(F)(F)F + [NH2]	85.8
chloro	NC(CCl)CC(F)(F)F	[NH2] + FC(F)(F)C[CH]CCl	85.9
mercapto	NC(CS)CC(F)(F)F	[NH2] + FC(F)(F)C[CH]CS	85.9
nitro	NC(C[N+](=O)[O-])CC(F)(F)F	[NH2] + O=[N+]([O-])C[CH]CC(F)(F)F	86.0
H	CC(N)CC(F)(F)F	C[CH]CC(F)(F)F + [NH2]	86.1
methyl	CCC(N)CC(F)(F)F	CC[CH]CC(F)(F)F + [NH2]	86.1
dimethylamino	CN(C)CC(N)CC(F)(F)F	CN(C)C[CH]CC(F)(F)F + [NH2]	86.5
acetamido	CC(=O)NCC(N)CC(F)(F)F	CC(=O)NC[CH]CC(F)(F)F + [NH2]	86.5
cyclopropyl	NC(CC1CC1)CC(F)(F)F	[NH2] + FC(F)(F)C[CH]CC1CC1	86.6
vinyl	C=CCC(N)CC(F)(F)F	C=CC[CH]CC(F)(F)F + [NH2]	86.6
hydroxymethyl	NC(CCO)CC(F)(F)F	[NH2] + OCC[CH]CC(F)(F)F	86.8
fluoro	NC(CF)CC(F)(F)F	[NH2] + FC[CH]CC(F)(F)F	86.9
phenyl	NC(Cc1ccccc1)CC(F)(F)F	[NH2] + FC(F)(F)C[CH]Cc1ccccc1	86.9
formyl	NC(CC=O)CC(F)(F)F	[NH2] + O=CC[CH]CC(F)(F)F	87.0
acetyl	CC(=O)CC(N)CC(F)(F)F	CC(=O)C[CH]CC(F)(F)F + [NH2]	87.2
carboxy	NC(CC(=O)O)CC(F)(F)F	[NH2] + O=C(O)C[CH]CC(F)(F)F	87.4
cyano	N#CCC(N)CC(F)(F)F	N#CC[CH]CC(F)(F)F + [NH2]	87.4
methoxy	COCC(N)CC(F)(F)F	COC[CH]CC(F)(F)F + [NH2]	87.4
methoxycarbonyl	COC(=O)CC(N)CC(F)(F)F	COC(=O)C[CH]CC(F)(F)F + [NH2]	87.4
ethynyl	C#CCC(N)CC(F)(F)F	C#CC[CH]CC(F)(F)F + [NH2]	87.5
acetoxy	CC(=O)OCC(N)CC(F)(F)F	CC(=O)OC[CH]CC(F)(F)F + [NH2]	87.5
amino	NCC(N)CC(F)(F)F	NC[CH]CC(F)(F)F + [NH2]	87.6
carbamoyl	NC(=O)CC(N)CC(F)(F)F	NC(=O)C[CH]CC(F)(F)F + [NH2]	88.2
hydroxy	NC(CO)CC(F)(F)F	[NH2] + OC[CH]CC(F)(F)F	88.6